## Electron affinities of radicals, computed (gas phase, 298.15 K, from a machine-learned potential, ±2 kJ/mol)

| radical | anion | electron affinity (kJ/mol) |
| --- | --- | --- |
| CCCC([NH])COC | CCCC([NH-])COC | 93 |
| [O]Nc1cc(C(=O)O)on1 | O=C(O)c1cc(N[O-])no1 | 158 |
| O=C(O)c1cc([N]O)no1 | O=C(O)c1cc([N-]O)no1 | 221 |
| [CH2]C(=O)c1nnco1 | [CH2-]C(=O)c1nnco1 | 240 |
| CCc1cc(C([NH])=O)no1 | CCc1cc(C([NH-])=O)no1 | 308 |
| [O]C(=O)c1cc(NO)no1 | O=C([O-])c1cc(NO)no1 | 401 |